**Enthalpies of isomers of C4H7BrOS, calculated (gas phase, 298.15 K, ±0.007 eV)**

isomer	relative enthalpy (eV)
C/C(Br)=C/[S@](C)=O	0.000
C/C(Br)=C\[S@](C)=O	0.010